Electron affinities of radicals (calculated, gas phase, 298.15 K, ±2 kJ/mol)

| radical | anion | electron affinity (kJ/mol) |
| --- | --- | --- |
| [O]B(O)n1ncnn1 | [O-]B(O)n1ncnn1 | 400 |
| Cc1ccc(C2CC2)cc1[O] | Cc1ccc(C2CC2)cc1[O-] | 214 |
| [C]#CNC(=O)c1nc(C#C)c[nH]1 | [C-]#CNC(=O)c1nc(C#C)c[nH]1 | 293 |
| C#C[N]C(=O)c1nc(C#C)c[nH]1 | C#C[N-]C(=O)c1nc(C#C)c[nH]1 | 320 |
| [C]#Cc1c[nH]c(C(=O)NC#C)n1 | [C-]#Cc1c[nH]c(C(=O)NC#C)n1 | 324 |
| C#CNC(=O)C1=NC(C#C)=C[N]1 | C#CNC(=O)c1nc(C#C)c[n-]1 | 356 |
| [C]#CCOC(=O)C(O)O | [C-]#CCOC(=O)C(O)O | 355 |
| C#CCOC(=O)[C](O)O | C#CCOC(=O)[C-](O)O | 100 |
| C#CCOC(=O)C([O])O | C#CCOC(=O)C([O-])O | 282 |